Isomers, calculated (isolated molecules, 298.15 K):

C5H12O3S (±0.8 kJ/mol):

isomer: ΔH relative to the lowest isomer listed (kJ/mol)
CC[C@@](O)(OC)[S@](C)=O: 3
CC[C@@](O)(OC)[S@@](C)=O: 0

C12H19N2OP (±3 kJ/mol):

CN(Cc1ccc(N)cc1)C(=O)CP(C)C: 17
CP(C)CNC(=O)[C@@H](N)Cc1ccccc1: 3
CP(C)[C@@H](N)C(=O)NCCc1ccccc1: 0